Proton affinities (calculated, gas phase, 298.15 K, ±0.02 eV)

CC(CS)CS(C)(=O)=O:

| ion formed | atom | proton affinity (eV) |
| --- | --- | --- |
| CC(CS)CS(C)(=O)=[OH+] | O | 8.885 |
| CC(C[SH2+])CS(C)(=O)=O | S | 8.800 |

COC(=O)CC(=O)CS:

| ion formed | atom | proton affinity (eV) |
| --- | --- | --- |
| COC(=[OH+])CC(=O)CS | O | 9.010 |
| COC(=O)CC(=[OH+])CS | O | 8.995 |
| COC(=O)CC(=O)C[SH2+] | S | 8.453 |

O=S1(=O)CCC=C1Cl:

| ion formed | atom | proton affinity (eV) |
| --- | --- | --- |
| O=S1(=[OH+])CCC=C1Cl | O | 8.288 |

C=C(C)C(Cl)CCO:

| ion formed | atom | proton affinity (eV) |
| --- | --- | --- |
| C=C(C)C(Cl)CC[OH2+] | O | 8.448 |